Distorted molecules: computed positions (Å), relaxed positions (Å), forces (eV/Å, ±0.009) and work on the way back, half of force times distance (eV); atoms in the order of the SMILES, hydrogens last

C=CO[C@H](/C=C/C(=C)C)[S@](C)=O

| atom | x (Å) | y (Å) | z (Å) | x0 (Å) | y0 (Å) | z0 (Å) | Fx (eV/Å) | Fy (eV/Å) | Fz (eV/Å) | work (eV) |
| --- | --- | --- | --- | --- | --- | --- | --- | --- | --- | --- |
| C1 | 1.502 | -0.749 | -2.227 | 1.431 | -0.884 | -2.309 | 0.191 | -17.648 | -5.282 | 1.401 |
| C2 | 1.435 | 0.385 | -1.917 | 1.525 | 0.417 | -2.044 | 1.527 | 11.068 | -2.550 | 0.408 |
| O3 | 1.299 | 1.159 | -0.930 | 1.314 | 1.037 | -0.846 | -1.668 | -0.790 | 8.443 | 0.390 |
| C4 | 1.222 | 0.274 | 0.256 | 1.138 | 0.212 | 0.279 | -4.374 | 4.873 | 1.696 | 0.052 |
| C5 | -0.097 | -0.167 | 0.754 | -0.258 | -0.248 | 0.515 | -7.093 | 0.861 | -6.726 | 1.340 |
| C6 | -1.316 | 0.221 | -0.332 | -1.295 | 0.110 | -0.252 | 2.015 | -6.228 | 10.618 | 0.792 |
| C7 | -2.640 | -0.343 | 0.116 | -2.675 | -0.308 | -0.022 | -1.603 | 7.143 | -8.388 | 0.732 |
| C8 | -3.665 | 0.366 | -0.813 | -3.634 | 0.088 | -0.872 | 0.857 | -6.935 | 8.796 | 0.718 |
| C9 | -3.040 | -1.227 | 1.140 | -2.977 | -1.169 | 1.167 | 3.132 | -0.711 | 3.521 | 0.126 |
| S10 | 1.607 | 1.187 | 1.692 | 1.652 | 1.236 | 1.726 | -0.233 | 1.429 | 2.504 | 0.072 |
| C11 | 3.275 | 1.421 | 1.276 | 3.390 | 1.309 | 1.286 | 0.774 | -7.460 | 2.197 | 0.473 |
| O12 | 1.455 | 0.261 | 2.906 | 1.545 | 0.325 | 2.891 | 0.880 | 1.062 | -2.211 | 0.090 |
| H13 | 1.228 | -1.693 | -1.593 | 1.130 | -1.618 | -1.579 | 0.514 | 2.053 | -0.970 | 0.045 |
| H14 | 1.793 | -1.267 | -3.480 | 1.645 | -1.215 | -3.312 | -0.861 | 2.346 | 4.072 | 0.467 |
| H15 | 1.785 | 1.134 | -2.533 | 1.788 | 1.147 | -2.794 | 0.511 | 0.853 | -3.399 | 0.450 |
| H16 | 1.714 | -0.548 | 0.290 | 1.840 | -0.630 | 0.265 | 4.564 | -4.952 | -0.944 | 0.502 |
| H17 | -0.444 | -1.082 | 1.274 | -0.385 | -0.877 | 1.386 | 1.179 | 0.862 | 0.112 | 0.129 |
| H18 | -1.177 | 0.798 | -1.117 | -1.118 | 0.747 | -1.111 | 0.348 | 2.708 | -3.335 | -0.069 |
| H19 | -3.598 | 0.645 | -1.716 | -3.399 | 0.710 | -1.725 | 2.137 | 3.239 | -6.349 | 0.346 |
| H20 | -4.540 | -0.260 | -0.865 | -4.665 | -0.199 | -0.729 | -1.123 | 0.202 | 0.945 | 0.141 |
| H21 | -4.083 | -1.451 | 1.301 | -4.040 | -1.394 | 1.220 | -0.150 | -0.215 | -0.769 | 0.022 |
| H22 | -2.747 | -0.608 | 2.160 | -2.685 | -0.670 | 2.092 | -0.215 | -2.120 | -1.947 | 0.125 |
| H23 | -2.311 | -2.149 | 0.900 | -2.427 | -2.110 | 1.119 | -1.866 | 1.430 | 1.479 | 0.298 |
| H24 | 3.580 | 1.831 | 0.426 | 3.495 | 1.792 | 0.317 | 0.399 | 1.705 | -3.960 | 0.166 |
| H25 | 3.748 | 0.070 | 1.284 | 3.785 | 0.294 | 1.274 | -1.224 | 3.785 | -0.293 | 0.403 |
| H26 | 3.867 | 1.748 | 2.025 | 3.884 | 1.894 | 2.058 | 1.382 | 1.439 | 2.740 | 0.162 |

Sum of the work: 9.781 eV. Energy above the relaxed shape: 11.203 eV

CP(C)/C(CC#N)=N/O

| atom | x (Å) | y (Å) | z (Å) | x0 (Å) | y0 (Å) | z0 (Å) | Fx (eV/Å) | Fy (eV/Å) | Fz (eV/Å) | work (eV) |
| --- | --- | --- | --- | --- | --- | --- | --- | --- | --- | --- |
| C1 | -1.124 | 1.152 | 1.264 | -1.157 | 1.095 | 1.242 | -2.972 | -2.568 | 1.402 | 0.107 |
| P2 | -0.659 | -0.667 | 1.040 | -0.754 | -0.689 | 1.049 | -2.848 | 0.038 | 0.214 | 0.136 |
| C3 | -2.156 | -1.171 | -0.087 | -2.091 | -1.213 | -0.079 | 3.358 | -2.072 | 1.667 | 0.159 |
| C4 | 0.615 | -0.514 | -0.169 | 0.629 | -0.518 | -0.130 | 2.540 | 2.490 | 3.024 | 0.072 |
| C5 | 1.922 | 0.209 | 0.284 | 1.888 | 0.178 | 0.345 | 0.366 | -1.393 | 0.339 | 0.026 |
| C6 | 1.917 | 1.604 | -0.191 | 1.952 | 1.551 | -0.156 | 0.364 | -8.171 | 2.505 | 0.267 |
| N7 | 2.002 | 2.643 | -0.543 | 1.977 | 2.644 | -0.533 | 0.325 | 7.427 | -2.480 | -0.013 |
| N8 | 0.597 | -1.032 | -1.270 | 0.530 | -1.051 | -1.288 | -2.872 | -2.496 | -3.354 | 0.150 |
| O9 | 1.703 | -0.898 | -1.999 | 1.709 | -0.890 | -2.033 | 1.756 | -0.040 | -2.357 | 0.045 |
| H10 | -1.384 | 1.557 | 0.335 | -1.340 | 1.582 | 0.284 | 0.052 | 0.945 | -1.277 | 0.046 |
| H11 | -2.095 | 1.214 | 1.927 | -2.048 | 1.175 | 1.864 | 1.928 | -0.347 | -1.126 | 0.088 |
| H12 | -0.351 | 1.584 | 1.789 | -0.349 | 1.614 | 1.756 | 1.584 | 1.480 | 0.850 | 0.010 |
| H13 | -1.919 | -2.198 | -0.409 | -1.906 | -2.229 | -0.419 | -0.271 | 0.241 | 0.238 | -0.007 |
| H14 | -2.128 | -0.611 | -0.944 | -2.171 | -0.558 | -0.945 | -0.333 | 1.723 | -1.908 | 0.054 |
| H15 | -3.031 | -1.169 | 0.479 | -3.027 | -1.201 | 0.480 | -1.400 | 0.245 | 0.735 | -0.006 |
| H16 | 2.849 | -0.461 | 0.004 | 2.763 | -0.364 | -0.008 | -1.731 | 1.817 | 0.084 | 0.162 |
| H17 | 1.913 | 0.198 | 1.378 | 1.908 | 0.204 | 1.433 | 0.037 | 0.297 | -0.067 | -0.001 |
| H18 | 1.488 | -1.242 | -2.904 | 1.491 | -1.328 | -2.859 | 0.115 | 0.386 | 1.512 | 0.018 |

Sum of the work: 1.311 eV. Energy above the relaxed shape: 1.309 eV

OC[C@H]1CCC=C1c1ccncc1

| atom | x (Å) | y (Å) | z (Å) | x0 (Å) | y0 (Å) | z0 (Å) | Fx (eV/Å) | Fy (eV/Å) | Fz (eV/Å) | work (eV) |
| --- | --- | --- | --- | --- | --- | --- | --- | --- | --- | --- |
| O1 | 2.099 | -1.312 | 1.114 | 2.111 | -1.314 | 1.125 | 0.633 | -0.401 | 1.047 | 0.010 |
| C2 | 1.604 | -1.494 | -0.144 | 1.608 | -1.489 | -0.189 | 0.814 | 0.943 | -3.573 | 0.084 |
| C3 | 0.073 | -1.412 | -0.246 | 0.082 | -1.460 | -0.237 | 0.577 | -1.558 | 0.546 | 0.042 |
| C4 | -0.476 | -2.504 | 0.768 | -0.566 | -2.475 | 0.725 | -3.593 | 1.550 | -1.791 | 0.223 |
| C5 | -1.012 | -1.662 | 1.937 | -1.002 | -1.673 | 1.965 | 0.341 | -0.168 | 0.464 | 0.009 |
| C6 | -1.030 | -0.236 | 1.514 | -1.009 | -0.256 | 1.470 | 1.863 | -1.168 | -2.665 | 0.090 |
| C7 | -0.414 | -0.058 | 0.294 | -0.446 | -0.128 | 0.259 | -0.932 | -2.864 | 1.976 | 0.081 |
| C8 | -0.235 | 1.138 | -0.416 | -0.281 | 1.125 | -0.491 | 0.060 | 1.769 | -2.989 | 0.099 |
| C9 | -0.082 | 1.126 | -1.856 | -0.069 | 1.128 | -1.870 | -0.133 | 0.351 | 1.030 | -0.008 |
| C10 | 0.041 | 2.316 | -2.564 | 0.058 | 2.338 | -2.541 | 0.856 | 0.690 | 1.679 | 0.034 |
| N11 | 0.105 | 3.524 | -1.936 | 0.003 | 3.531 | -1.948 | -1.003 | -0.956 | -0.093 | 0.048 |
| C12 | -0.178 | 3.505 | -0.620 | -0.188 | 3.526 | -0.623 | 0.974 | 2.222 | 0.168 | 0.018 |
| C13 | -0.292 | 2.400 | 0.188 | -0.329 | 2.375 | 0.135 | 0.233 | -1.415 | -4.025 | 0.120 |
| H14 | 1.778 | -0.484 | 1.420 | 1.774 | -0.477 | 1.454 | -0.295 | 1.016 | 0.610 | 0.015 |
| H15 | 2.063 | -2.441 | -0.482 | 1.965 | -2.465 | -0.514 | -0.823 | 0.165 | -0.003 | 0.038 |
| H16 | 2.008 | -0.717 | -0.919 | 2.021 | -0.734 | -0.865 | -0.310 | -0.905 | 1.315 | 0.041 |
| H17 | -0.225 | -1.638 | -1.304 | -0.216 | -1.653 | -1.271 | 0.194 | 0.329 | 0.958 | 0.014 |
| H18 | 0.153 | -3.327 | 1.002 | 0.120 | -3.282 | 0.977 | 0.878 | -0.231 | 0.319 | -0.024 |
| H19 | -1.407 | -2.948 | 0.301 | -1.442 | -2.915 | 0.250 | 1.036 | 0.237 | 0.228 | -0.020 |
| H20 | -1.941 | -1.933 | 2.404 | -1.979 | -1.981 | 2.338 | -0.858 | -0.493 | -0.412 | 0.042 |
| H21 | -0.359 | -1.817 | 2.755 | -0.295 | -1.786 | 2.790 | 1.102 | 0.283 | 1.082 | 0.059 |
| H22 | -1.441 | 0.524 | 2.086 | -1.434 | 0.561 | 2.038 | -0.743 | 1.294 | 0.978 | -0.002 |
| H23 | -0.041 | 0.221 | -2.436 | -0.014 | 0.204 | -2.426 | -0.073 | -0.321 | 0.196 | 0.003 |
| H24 | 0.277 | 2.316 | -3.609 | 0.215 | 2.349 | -3.612 | -0.171 | 0.002 | -0.387 | 0.006 |
| H25 | -0.162 | 4.519 | -0.142 | -0.223 | 4.497 | -0.147 | -0.139 | -1.004 | -0.471 | 0.016 |
| H26 | -0.439 | 2.410 | 1.172 | -0.462 | 2.453 | 1.205 | -0.488 | 0.635 | 3.810 | 0.082 |

Sum of the work: 1.121 eV. Energy above the relaxed shape: 1.112 eV

CC#C[C@H]1C[C@H]1C(=O)OC

| atom | x (Å) | y (Å) | z (Å) | x0 (Å) | y0 (Å) | z0 (Å) | Fx (eV/Å) | Fy (eV/Å) | Fz (eV/Å) | work (eV) |
| --- | --- | --- | --- | --- | --- | --- | --- | --- | --- | --- |
| C1 | 0.202 | -1.516 | 3.196 | 0.180 | -1.526 | 3.184 | -1.414 | -2.351 | -0.929 | 0.033 |
| C2 | -0.302 | -1.408 | 1.810 | -0.308 | -1.416 | 1.813 | -0.270 | -0.141 | -0.663 | 0.000 |
| C3 | -0.731 | -1.354 | 0.670 | -0.715 | -1.310 | 0.683 | 0.726 | 0.270 | 1.672 | 0.023 |
| C4 | -1.190 | -1.199 | -0.670 | -1.198 | -1.190 | -0.666 | -0.392 | 0.021 | -0.219 | 0.001 |
| C5 | -2.148 | -0.103 | -1.060 | -2.143 | -0.093 | -1.054 | 1.625 | 0.001 | 0.616 | 0.006 |
| C6 | -0.732 | -0.054 | -1.571 | -0.736 | -0.044 | -1.568 | -0.119 | -0.271 | -0.687 | -0.002 |
| C7 | 0.178 | 0.960 | -1.014 | 0.178 | 0.966 | -0.990 | 0.069 | -0.191 | 0.610 | 0.007 |
| O8 | 0.000 | 1.582 | 0.006 | -0.029 | 1.612 | 0.006 | -0.165 | 0.022 | -0.199 | 0.003 |
| O9 | 1.300 | 1.055 | -1.740 | 1.301 | 1.070 | -1.723 | -0.011 | -0.015 | 0.169 | 0.001 |
| C10 | 2.232 | 1.983 | -1.193 | 2.249 | 2.011 | -1.212 | 0.502 | 0.642 | -0.140 | 0.015 |
| H11 | -0.279 | -0.809 | 3.810 | -0.286 | -0.773 | 3.817 | -0.420 | 0.882 | 0.792 | 0.020 |
| H12 | 1.244 | -1.405 | 3.215 | 1.258 | -1.384 | 3.223 | 1.419 | 0.323 | 0.111 | 0.014 |
| H13 | -0.028 | -2.552 | 3.605 | -0.049 | -2.507 | 3.596 | 0.214 | 1.231 | -0.485 | 0.028 |
| H14 | -1.310 | -2.140 | -1.183 | -1.316 | -2.128 | -1.193 | -0.050 | 0.006 | -0.227 | 0.001 |
| H15 | -2.891 | -0.324 | -1.744 | -2.927 | -0.324 | -1.756 | -1.289 | -0.447 | -1.190 | 0.030 |
| H16 | -2.377 | 0.636 | -0.331 | -2.376 | 0.627 | -0.283 | -0.080 | 0.282 | 0.522 | 0.011 |
| H17 | -0.524 | -0.340 | -2.606 | -0.540 | -0.308 | -2.595 | -0.139 | 0.164 | 0.463 | 0.006 |
| H18 | 2.571 | 1.726 | -0.183 | 2.550 | 1.733 | -0.205 | -0.387 | -0.144 | -0.224 | 0.006 |
| H19 | 1.784 | 2.995 | -1.166 | 1.817 | 3.008 | -1.191 | 0.370 | -0.546 | -0.067 | 0.003 |
| H20 | 3.089 | 1.925 | -1.865 | 3.093 | 1.973 | -1.891 | -0.186 | 0.263 | 0.078 | 0.005 |

Sum of the work: 0.211 eV. Energy above the relaxed shape: 0.210 eV

N#Cc1ccc(C[C@H](C#N)CN)cc1

| atom | x (Å) | y (Å) | z (Å) | x0 (Å) | y0 (Å) | z0 (Å) | Fx (eV/Å) | Fy (eV/Å) | Fz (eV/Å) | work (eV) |
| --- | --- | --- | --- | --- | --- | --- | --- | --- | --- | --- |
| N1 | 2.010 | 0.868 | -5.192 | 2.013 | 0.880 | -5.179 | -1.309 | -0.831 | 3.094 | 0.013 |
| C2 | 1.559 | 0.540 | -4.137 | 1.572 | 0.526 | -4.168 | 1.547 | 0.770 | -3.630 | 0.061 |
| C3 | 1.030 | 0.066 | -2.912 | 1.031 | 0.090 | -2.913 | -1.060 | 0.522 | 0.622 | 0.005 |
| C4 | -0.234 | 0.522 | -2.480 | -0.222 | 0.544 | -2.500 | 0.686 | 1.321 | -2.494 | 0.044 |
| C5 | -0.737 | 0.148 | -1.283 | -0.739 | 0.125 | -1.283 | 0.237 | -1.070 | 0.775 | 0.012 |
| C6 | -0.033 | -0.755 | -0.486 | -0.021 | -0.751 | -0.467 | 0.807 | -0.043 | 0.414 | 0.009 |
| C7 | -0.598 | -1.154 | 0.847 | -0.568 | -1.177 | 0.866 | 2.364 | -1.636 | 0.681 | 0.061 |
| C8 | 0.005 | -0.296 | 2.011 | 0.020 | -0.336 | 2.015 | -0.321 | -2.250 | 0.316 | 0.043 |
| C9 | -0.492 | -0.853 | 3.324 | -0.487 | -0.843 | 3.295 | 2.668 | 2.716 | -6.704 | 0.117 |
| N10 | -0.931 | -1.190 | 4.283 | -0.931 | -1.218 | 4.296 | -2.548 | -2.124 | 5.765 | 0.067 |
| C11 | -0.312 | 1.144 | 1.887 | -0.299 | 1.159 | 1.901 | -0.148 | 0.923 | 1.690 | 0.018 |
| N12 | -1.750 | 1.352 | 1.883 | -1.740 | 1.368 | 1.863 | 0.561 | 1.362 | -2.325 | 0.037 |
| C13 | 1.254 | -1.197 | -0.895 | 1.229 | -1.200 | -0.895 | -2.086 | 0.442 | 0.476 | 0.025 |
| C14 | 1.744 | -0.790 | -2.094 | 1.758 | -0.787 | -2.108 | 2.206 | -0.467 | -1.459 | 0.025 |
| H15 | -0.762 | 1.228 | -3.161 | -0.780 | 1.220 | -3.132 | 0.305 | -0.657 | 0.751 | 0.011 |
| H16 | -1.686 | 0.484 | -0.964 | -1.706 | 0.480 | -0.951 | -0.821 | 0.340 | 0.333 | 0.010 |
| H17 | -0.310 | -2.241 | 1.054 | -0.332 | -2.225 | 1.048 | -0.441 | 1.361 | -0.249 | 0.016 |
| H18 | -1.641 | -1.088 | 0.867 | -1.650 | -1.067 | 0.878 | -1.509 | 0.187 | -0.010 | 0.009 |
| H19 | 1.079 | -0.455 | 2.026 | 1.107 | -0.451 | 2.025 | 0.216 | 0.120 | -0.108 | 0.003 |
| H20 | 0.186 | 1.651 | 2.734 | 0.205 | 1.681 | 2.719 | -0.101 | 0.017 | -0.278 | 0.001 |
| H21 | 0.133 | 1.533 | 1.000 | 0.126 | 1.521 | 0.966 | 0.117 | 0.223 | -0.785 | 0.012 |
| H22 | -2.147 | 1.186 | 2.755 | -2.151 | 1.153 | 2.763 | -0.660 | -0.377 | 1.765 | 0.015 |
| H23 | -1.934 | 2.336 | 1.649 | -1.946 | 2.339 | 1.675 | -0.031 | -0.734 | 0.190 | 0.002 |
| H24 | 1.805 | -1.897 | -0.329 | 1.790 | -1.888 | -0.276 | 0.394 | -0.567 | 0.717 | 0.013 |
| H25 | 2.737 | -1.167 | -2.456 | 2.724 | -1.141 | -2.438 | -1.069 | 0.455 | 0.455 | 0.017 |

Sum of the work: 0.646 eV. Energy above the relaxed shape: 0.637 eV